Heats of reaction (calculated, isolated molecules, 298.15 K, ±0.5 kcal/mol)

reaction: heat of reaction (kcal/mol)
FC(F)C(Br)CS + C = CC(Br)CS + FCF: 4.9
FC(F)C(Br)CS + C = CC(F)F + SCCBr: 0.2
C=CCSSC + Br = CSSCCCBr: -17.2
C=CCSSC + [H][H] = C=CCS + CS: -3.9
Fc1cccnc1 + ClCl = Fc1ccc(Cl)nc1 + Cl: -29.7
Fc1cccnc1 + ClCl = Fc1cnccc1Cl + Cl: -26.6